# Conformers of NN/C(=C/COC(F)(F)F)C1CCC1 (computed, isolated molecules, atoms numbered as in the SMILES, hydrogens last, from a machine-learned potential, ±0.1 kcal/mol)

| conformer | shape | relative energy (kcal/mol) |
| --- | --- | --- |
| 1 | H15-N1-N2-C3 79°; N1-N2-C3-C4 -15°; C3-C4-C5-O6 -102°; C4-C5-O6-C7 -175°; C5-O6-C7-F8 62° | 0.00 |
| 2 | H15-N1-N2-C3 -78°; N1-N2-C3-C4 14°; C3-C4-C5-O6 94°; C4-C5-O6-C7 -179°; C5-O6-C7-F8 61° | 0.25 |
| 3 | H15-N1-N2-C3 -37°; N1-N2-C3-C4 -16°; C3-C4-C5-O6 -116°; C4-C5-O6-C7 90°; C5-O6-C7-F8 -62° | 0.74 |
| 4 | H15-N1-N2-C3 -39°; N1-N2-C3-C4 -15°; C3-C4-C5-O6 -95°; C4-C5-O6-C7 -91°; C5-O6-C7-F8 56° | 0.89 |
| 5 | H15-N1-N2-C3 78°; N1-N2-C3-C4 -15°; C3-C4-C5-O6 -95°; C4-C5-O6-C7 -92°; C5-O6-C7-F8 55° | 0.93 |